Computed electron affinities of radicals (gas phase, 298.15 K, ±2 kJ/mol)

| radical | anion | electron affinity (kJ/mol) |
| --- | --- | --- |
| CC(=S)OCc1ccc([NH])cc1 | CC(=S)OCc1ccc([NH-])cc1 | 197.6 |
| CC(C)(C)CC(=S)O[CH]C(=O)O | CC(C)(C)CC(=S)O[CH-]C(=O)O | 212.2 |
| CC(C)(C)CC(=S)OCC([O])=O | CC(C)(C)CC(=S)OCC(=O)[O-] | 389.7 |